Computed bond dissociation enthalpies of C=C(C)C(C)=C=O (gas phase, 298.15 K, ±0.019 eV)

bond: radicals formed; bond dissociation enthalpy (eV)
C-H: [CH]=C(C)C(C)=C=O + [H]; 4.888
C-C: C=[C]C + C[C]=C=O; 4.450
C-C: C=[C]C(C)=C=O + [CH3]; 4.227
C-H: [CH2]C(=C=O)C(=C)C + [H]; 4.027
C-H: [CH2]C(=C)C(C)=C=O + [H]; 3.939
C-C: C=C(C)[C]=C=O + [CH3]; 3.743